Bond strengths, calculated (isolated molecules, 298.15 K, ±0.02 eV)

**Fc1cc(Cl)oc1Br**

bond: radicals formed, bond dissociation enthalpy (eV)
C-Br: Fc1[c]oc(Cl)c1 + [Br], 3.776
C-Cl: Fc1c[c]oc1Br + [Cl], 4.368
C-H: Fc1[c]c(Cl)oc1Br + [H], 5.319
C-F: [F] + Clc1c[c]c(Br)o1, 5.508

**CCCOC(=O)NCCO**

C-C: [CH2]NC(=O)OCCC + [CH2]O, 3.572
C-C: [CH2]C + [CH2]OC(=O)NCCO, 3.884
C-O: [CH2]CC + [O]C(=O)NCCO, 3.910
C-C: [CH3] + [CH2]COC(=O)NCCO, 3.937
C-H: CCCOC(=O)NC[CH]O + [H], 4.029
C-H: CCCOC(=O)N[CH]CO + [H], 4.078
C-O: [CH2]CNC(=O)OCCC + [OH], 4.186
C-N: CCCOC([NH])=O + [CH2]CO, 4.249
C-H: CC[CH]OC(=O)NCCO + [H], 4.265
C-O: CCC[O] + O=[C]NCCO, 4.335
C-H: C[CH]COC(=O)NCCO + [H], 4.337
C-N: CCCO[C]=O + [NH]CCO, 4.391
C-H: [CH2]CCOC(=O)NCCO + [H], 4.409
O-H: CCCOC(=O)NCC[O] + [H], 4.593
N-H: CCCOC(=O)[N]CCO + [H], 4.654

**CC(C)c1cccc(CCN)c1**

C-C: [CH2]c1cccc(C(C)C)c1 + [CH2]N, 3.082
C-C: [CH3] + C[CH]c1cccc(CCN)c1, 3.332
C-H: C[C](C)c1cccc(CCN)c1 + [H], 3.771
C-N: [CH2]Cc1cccc(C(C)C)c1 + [NH2], 3.772
C-H: CC(C)c1cccc([CH]CN)c1 + [H], 3.891
C-H: CC(C)c1cccc(C[CH]N)c1 + [H], 3.993
N-H: CC(C)c1cccc(CC[NH])c1 + [H], 4.362
C-C: C[CH]C + NCCc1c[c]ccc1, 4.366
C-H: [CH2]C(C)c1cccc(CCN)c1 + [H], 4.409
C-C: CC(C)c1c[c]ccc1 + [CH2]CN, 4.500
C-H: CC(C)c1[c]c(CCN)ccc1 + [H], 4.864
C-H: CC(C)c1c[c]cc(CCN)c1 + [H], 4.869
C-H: CC(C)c1[c]ccc(CCN)c1 + [H], 4.871
C-H: CC(C)c1cc[c]c(CCN)c1 + [H], 4.887

**OCC1CCCCC1c1ccccc1**

C-C: [CH2]O + [CH]1CCCCC1c1ccccc1, 3.734
C-H: OCC1CCCC[C]1c1ccccc1 + [H], 3.878
C-O: [OH] + [CH2]C1CCCCC1c1ccccc1, 4.092
C-H: O[CH]C1CCCCC1c1ccccc1 + [H], 4.118
C-H: OC[C]1CCCCC1c1ccccc1 + [H], 4.247
C-H: OCC1C[CH]CCC1c1ccccc1 + [H], 4.287
C-H: OCC1CC[CH]CC1c1ccccc1 + [H], 4.293
C-H: OCC1CCC[CH]C1c1ccccc1 + [H], 4.297
C-H: OCC1[CH]CCCC1c1ccccc1 + [H], 4.315
C-C: OCC1[CH]CCCC1 + [c]1ccccc1, 4.442
O-H: [O]CC1CCCCC1c1ccccc1 + [H], 4.524
C-H: OCC1CCCCC1c1[c]cccc1 + [H], 4.857
C-H: OCC1CCCCC1c1c[c]ccc1 + [H], 4.868
C-H: OCC1CCCCC1c1cc[c]cc1 + [H], 4.898